Conformers (computed, gas phase, atoms numbered as in the SMILES, hydrogens last, ±0.1 kcal/mol)

CC(C)(C)c1cncc(CO)c1

conformer: shape | relative energy (kcal/mol)
1: C1-C2-C5-C6 -58°; C8-C9-C10-O11 -123°; C9-C10-O11-H26 57° | 0.00
2: C1-C2-C5-C6 0°; C8-C9-C10-O11 -158°; C9-C10-O11-H26 -176° | 0.82
3: C1-C2-C5-C6 0°; C8-C9-C10-O11 28°; C9-C10-O11-H26 -174° | 1.64
4: C1-C2-C5-C6 179°; C8-C9-C10-O11 -27°; C9-C10-O11-H26 174° | 1.64

CC(C)(C)c1cncc([N+](=O)[O-])c1

1: C1-C2-C5-C6 -180°; C8-C9-N10-O11 0° | 0.00
2: C1-C2-C5-C6 0°; C8-C9-N10-O11 180° | 0.06

CC(C)c1cncc(Br)c1

1: C1-C2-C4-C5 117° | 0.00
2: C1-C2-C4-C5 62° | 0.41

CC(C)c1cncc(C(F)(F)F)c1

1: C1-C2-C4-C5 -118°; C7-C8-C9-F10 -84° | 0.00
2: C1-C2-C4-C5 62°; C7-C8-C9-F10 156° | 0.40

CC(C)c1cncc(C=O)c1

1: C1-C2-C4-C5 -118°; C7-C8-C9-O10 180° | 0.00
2: C1-C2-C4-C5 -62°; C7-C8-C9-O10 180° | 0.36
3: C1-C2-C4-C5 -119°; C7-C8-C9-O10 0° | 0.84
4: C1-C2-C4-C5 -62°; C7-C8-C9-O10 0° | 1.25

CCc1cncc(-c2ccccc2)c1

1: C1-C2-C3-C4 -97°; C6-C7-C8-C9 141° | 0.00
2: C1-C2-C3-C4 -89°; C6-C7-C8-C9 -140° | 0.02
3: C1-C2-C3-C4 84°; C6-C7-C8-C9 37° | 0.08
4: C1-C2-C3-C4 -149°; C6-C7-C8-C9 140° | 0.74
5: C1-C2-C3-C4 -23°; C6-C7-C8-C9 -141° | 1.06